## Bond lengths and angles, computed (gas phase, atoms numbered as in the SMILES, hydrogens last)

### Cc1ccc(C/C(=N\O)c2ccc(F)cc2)cc1

bond	length (Å)
C1-C2	1.503
C2:C3	1.393
C3:C4	1.391
C4:C5	1.392
C5-C6	1.513
C6-C7	1.504
C7=N8	1.284
N8-O9	1.403
C7-C10	1.479
C10:C11	1.396
C11:C12	1.391
C12:C13	1.380
C13-F14	1.343
C13:C15	1.385
C15:C16	1.386
C5:C17	1.394
C17:C18	1.389
C18:C2	1.395
C16:C10	1.400
C1-H19	1.088
C1-H20	1.089
C1-H21	1.091
C3-H22	1.083
C4-H23	1.083
C6-H24	1.089
C6-H25	1.090
O9-H26	0.960
C11-H27	1.080
C12-H28	1.080
C15-H29	1.080
C16-H30	1.080
C17-H31	1.082
C18-H32	1.083

angle	value (degrees)
C1-C2-C3	121.1
C1-C2-C18	120.9
C3-C2-C18	118.0
C2-C3-C4	120.9
C3-C4-C5	120.9
C4-C5-C6	120.4
C4-C5-C17	118.4
C6-C5-C17	121.2
C5-C6-C7	113.1
C6-C7-N8	123.9
C6-C7-C10	120.0
N8-C7-C10	116.0
C7-N8-O9	112.1
C7-C10-C11	120.3

### CC(C)CC[C@H](C)Cc1ccccc1

bond	length (Å)
C1-C2	1.524
C2-C3	1.524
C2-C4	1.529
C4-C5	1.527
C5-C6	1.528
C6-C7	1.524
C6-C8	1.535
C8-C9	1.504
C9:C10	1.396
C10:C11	1.390
C11:C12	1.392
C12:C13	1.390
C13:C14	1.392
C14:C9	1.394
C1-H15	1.090
C1-H16	1.093
C1-H17	1.090
C2-H18	1.095
C3-H19	1.092
C3-H20	1.090
C3-H21	1.090
C4-H22	1.093
C4-H23	1.095
C5-H24	1.095
C5-H25	1.091
C6-H26	1.095
C7-H27	1.092
C7-H28	1.089
C7-H29	1.090
C8-H30	1.093
C8-H31	1.093
C10-H32	1.083
C11-H33	1.081
C12-H34	1.081
C13-H35	1.081
C14-H36	1.083

angle	value (degrees)
C1-C2-C3	110.6
C1-C2-C4	111.8
C3-C2-C4	109.8
C2-C4-C5	115.2
C4-C5-C6	115.1
C5-C6-C7	111.7
C5-C6-C8	110.6
C7-C6-C8	110.1
C6-C8-C9	113.1
C8-C9-C10	120.2
C8-C9-C14	121.4
C10-C9-C14	118.3
C9-C10-C11	121.0
C10-C11-C12	120.1

### O=C(N[C@H]1CCCC[C@H]2CCC[C@H]2O1)[C@@H]1CCNC1

bond	length (Å)
O1=C2	1.224
C2-N3	1.351
N3-C4	1.449
C4-C5	1.515
C5-C6	1.527
C6-C7	1.533
C7-C8	1.545
C8-C9	1.529
C9-C10	1.529
C10-C11	1.526
C11-C12	1.537
C12-C13	1.539
C13-O14	1.426
C2-C15	1.519
C15-C16	1.555
C16-C17	1.536
C17-N18	1.465
N18-C19	1.463
O14-C4	1.407
C19-C15	1.532
C13-C9	1.537
N3-H20	1.012
C4-H21	1.092
C5-H22	1.093
C5-H23	1.091
C6-H24	1.092
C6-H25	1.094
C7-H26	1.090
C7-H27	1.091
C8-H28	1.092
C8-H29	1.094
C9-H30	1.097
C10-H31	1.090
C10-H32	1.092
C11-H33	1.091
C11-H34	1.089
C12-H35	1.089
C12-H36	1.089
C13-H37	1.093
C15-H38	1.086
C16-H39	1.087
C16-H40	1.088
C17-H41	1.097
C17-H42	1.088
N18-H43	1.011
C19-H44	1.098
C19-H45	1.089

angle	value (degrees)
O1-C2-N3	122.8
O1-C2-C15	122.0
N3-C2-C15	115.2
C2-N3-C4	122.0
N3-C4-C5	112.8
N3-C4-O14	107.3
C5-C4-O14	108.4
C4-C5-C6	113.2
C5-C6-C7	116.4
C6-C7-C8	115.3
C7-C8-C9	118.3
C8-C9-C10	116.0
C8-C9-C13	117.4
C10-C9-C13	103.3

### O=C(N[C@H]1CCCC[C@H]2CCC[C@@H]2O1)[C@@H]1CCNC1

bond	length (Å)
O1=C2	1.218
C2-N3	1.365
N3-C4	1.441
C4-C5	1.522
C5-C6	1.526
C6-C7	1.532
C7-C8	1.538
C8-C9	1.521
C9-C10	1.526
C10-C11	1.548
C11-C12	1.544
C12-C13	1.524
C13-O14	1.416
C2-C15	1.520
C15-C16	1.553
C16-C17	1.536
C17-N18	1.466
N18-C19	1.465
O14-C4	1.419
C19-C15	1.535
C13-C9	1.525
N3-H20	1.014
C4-H21	1.088
C5-H22	1.093
C5-H23	1.091
C6-H24	1.093
C6-H25	1.093
C7-H26	1.090
C7-H27	1.091
C8-H28	1.092
C8-H29	1.096
C9-H30	1.097
C10-H31	1.093
C10-H32	1.089
C11-H33	1.088
C11-H34	1.089
C12-H35	1.090
C12-H36	1.089
C13-H37	1.097
C15-H38	1.086
C16-H39	1.088
C16-H40	1.087
C17-H41	1.097
C17-H42	1.088
N18-H43	1.012
C19-H44	1.089
C19-H45	1.097

angle	value (degrees)
O1-C2-N3	123.7
O1-C2-C15	122.1
N3-C2-C15	114.2
C2-N3-C4	122.0
N3-C4-C5	109.6
N3-C4-O14	111.5
C5-C4-O14	113.8
C4-C5-C6	115.9
C5-C6-C7	117.6
C6-C7-C8	115.4
C7-C8-C9	113.1
C8-C9-C10	115.9
C8-C9-C13	116.3
C10-C9-C13	101.5

### O=C(N[C@H]1CCCC[C@@H]2CCC[C@H]2O1)[C@H]1CCNC1

bond	length (Å)
O1=C2	1.219
C2-N3	1.367
N3-C4	1.441
C4-C5	1.514
C5-C6	1.528
C6-C7	1.538
C7-C8	1.538
C8-C9	1.519
C9-C10	1.529
C10-C11	1.550
C11-C12	1.541
C12-C13	1.522
C13-O14	1.416
C2-C15	1.512
C15-C16	1.542
C16-C17	1.526
C17-N18	1.463
N18-C19	1.460
O14-C4	1.412
C19-C15	1.547
C13-C9	1.520
N3-H20	1.006
C4-H21	1.091
C5-H22	1.092
C5-H23	1.094
C6-H24	1.095
C6-H25	1.091
C7-H26	1.091
C7-H27	1.093
C8-H28	1.093
C8-H29	1.096
C9-H30	1.097
C10-H31	1.092
C10-H32	1.089
C11-H33	1.088
C11-H34	1.088
C12-H35	1.088
C12-H36	1.091
C13-H37	1.097
C15-H38	1.090
C16-H39	1.087
C16-H40	1.088
C17-H41	1.097
C17-H42	1.088
N18-H43	1.011
C19-H44	1.088
C19-H45	1.098

angle	value (degrees)
O1-C2-N3	122.0
O1-C2-C15	122.8
N3-C2-C15	115.2
C2-N3-C4	119.5
N3-C4-C5	110.4
N3-C4-O14	108.9
C5-C4-O14	110.4
C4-C5-C6	114.6
C5-C6-C7	118.2
C6-C7-C8	117.2
C7-C8-C9	116.4
C8-C9-C10	114.4
C8-C9-C13	116.2
C10-C9-C13	101.8

### C#CCCCCCC1CC1

bond	length (Å)
C1#C2	1.206
C2-C3	1.462
C3-C4	1.531
C4-C5	1.521
C5-C6	1.521
C6-C7	1.523
C7-C8	1.505
C8-C9	1.500
C9-C10	1.507
C10-C8	1.502
C1-H11	1.061
C3-H12	1.091
C3-H13	1.092
C4-H14	1.092
C4-H15	1.092
C5-H16	1.093
C5-H17	1.095
C6-H18	1.094
C6-H19	1.094
C7-H20	1.094
C7-H21	1.094
C8-H22	1.083
C9-H23	1.079
C9-H24	1.080
C10-H25	1.081
C10-H26	1.079

angle	value (degrees)
C1-C2-C3	178.8
C2-C3-C4	112.7
C3-C4-C5	113.1
C4-C5-C6	112.7
C5-C6-C7	112.9
C6-C7-C8	112.8
C7-C8-C9	119.8
C7-C8-C10	119.0
C9-C8-C10	60.2
C8-C9-C10	59.9
C9-C10-C8	59.8